## Vibrations of CN(C(=O)c1ncccc1[N+](=O)[O-])c1cc([N+](=O)[O-])nc(F)n1, C11H7FN6O5 (computed, gas phase, harmonic)

Harmonic vibrations (cm^-1): 14, 24, 31, 47, 64, 85, 114, 128, 142, 158, 180, 187, 212, 232, 244, 277, 308, 315, 371, 380, 417, 422, 426, 457, 489, 548, 550, 577, 608, 647, 664, 714, 723, 728, 752, 767, 780, 787, 799, 836, 843, 873, 880, 952, 982, 1004, 1008, 1010, 1066, 1072, 1109, 1143, 1158, 1171, 1224, 1231, 1264, 1282, 1301, 1346, 1374, 1390, 1415, 1446, 1452, 1472, 1489, 1514, 1520, 1525, 1588, 1606, 1614, 1622, 1660, 1669, 1764, 3056, 3131, 3190, 3191, 3218, 3232, 3283
Zero-point energy: 123.7 kcal/mol
Entropy at 298.15 K (vibrations below 60 cm^-1 counted as 60): 596.2 J/(mol K)
Rotational constants (GHz): 0.467, 0.178, 0.160